## Weakest bonds, calculated (gas phase, 298.15 K, ±0.02 eV)

molecule: weakest bond, bond dissociation enthalpy (eV)
- C=CN1CCN([N+](=O)[O-])CC1: N-N, 2.093
- CNC(=O)CN[N+](=O)[O-]: N-N, 2.095
- C=CO[N+](=O)[O-]: N-O, 0.686
- COOC(C)CC(=O)OC: O-O, 1.754
- O=C(COc1ccccc1)OO[N+](=O)[O-]: N-O, 1.245